# Conformers, computed (isolated molecules, atoms numbered as in the SMILES, hydrogens last, ±0.1 kcal/mol)

## C#C[C@@H]1N[C@H]1OCc1cnncc1Oc1cc([N+](=O)[O-])ccn1

conformer: shape, ΔE (kcal/mol)
1: N4-C5-O6-C7 158°; C5-O6-C7-C8 74°; O6-C7-C8-C9 70°; C12-C13-O14-C15 -62°; C13-O14-C15-C16 170°, 0.00
2: N4-C5-O6-C7 159°; C5-O6-C7-C8 68°; O6-C7-C8-C9 -122°; C12-C13-O14-C15 93°; C13-O14-C15-C16 172°, 0.39
3: N4-C5-O6-C7 -72°; C5-O6-C7-C8 176°; O6-C7-C8-C9 5°; C12-C13-O14-C15 101°; C13-O14-C15-C16 -178°, 0.59
4: N4-C5-O6-C7 160°; C5-O6-C7-C8 72°; O6-C7-C8-C9 72°; C12-C13-O14-C15 -64°; C13-O14-C15-C16 168°, 0.62
5: N4-C5-O6-C7 153°; C5-O6-C7-C8 78°; O6-C7-C8-C9 85°; C12-C13-O14-C15 52°; C13-O14-C15-C16 -169°, 0.85

## NC[C@@H]1CC(=O)N(C2CC2)C1

1: H12-N1-C2-C3 67°; N1-C2-C3-C4 177°; C5-N7-C8-C9 62°, 0.00
2: H12-N1-C2-C3 -171°; N1-C2-C3-C4 179°; C5-N7-C8-C9 118°, 0.26
3: H12-N1-C2-C3 -72°; N1-C2-C3-C4 -64°; C5-N7-C8-C9 -130°, 0.35
4: H12-N1-C2-C3 67°; N1-C2-C3-C4 -65°; C5-N7-C8-C9 63°, 0.46
5: H12-N1-C2-C3 -59°; N1-C2-C3-C4 -63°; C5-N7-C8-C9 131°, 0.69

## c1cc(CO[C@@H]2CCc3cnccc3CCO2)ncn1

1: C2-C3-C4-O5 -5°; C3-C4-O5-C6 173°; C4-O5-C6-C7 -172°, 0.00
2: C2-C3-C4-O5 5°; C3-C4-O5-C6 -171°; C4-O5-C6-C7 -169°, 0.05
3: C2-C3-C4-O5 -35°; C3-C4-O5-C6 -97°; C4-O5-C6-C7 -173°, 0.85
4: C2-C3-C4-O5 0°; C3-C4-O5-C6 176°; C4-O5-C6-C7 -169°, 1.61
5: C2-C3-C4-O5 118°; C3-C4-O5-C6 -85°; C4-O5-C6-C7 -173°, 1.67

## CC(C)(C)[C@@H]1C[C@@H](O)CC[C@@H]1C(=O)O

1: C1-C2-C5-C6 178°; C6-C7-O8-H28 -59°; C10-C11-C12-O13 -66°; C11-C12-O14-H34 -177°; C2 on C5 equatorial; O8 on C7 axial; C12 on C11 axial, 0.00
2: C1-C2-C5-C6 177°; C6-C7-O8-H28 61°; C10-C11-C12-O13 -64°; C11-C12-O14-H34 -178°; C2 on C5 equatorial; O8 on C7 axial; C12 on C11 axial, 1.36
3: C1-C2-C5-C6 -65°; C6-C7-O8-H28 63°; C10-C11-C12-O13 117°; C11-C12-O14-H34 179°; C2 on C5 equatorial; O8 on C7 axial; C12 on C11 axial, 2.46
4: C1-C2-C5-C6 84°; C6-C7-O8-H28 177°; C10-C11-C12-O13 -22°; C11-C12-O14-H34 179°; C2 on C5 axial; O8 on C7 equatorial; C12 on C11 equatorial, 4.55
5: C1-C2-C5-C6 85°; C6-C7-O8-H28 -59°; C10-C11-C12-O13 -22°; C11-C12-O14-H34 179°; C2 on C5 axial; O8 on C7 equatorial; C12 on C11 equatorial, 4.63

## CC(C)(C)[C@@H]1C[C@@H](O)CC[C@H]1C(=O)O

1: C1-C2-C5-C6 -47°; C6-C7-O8-H28 -57°; C10-C11-C12-O13 -115°; C11-C12-O14-H34 -178°; C2 on C5 equatorial; O8 on C7 axial; C12 on C11 equatorial, 0.00
2: C1-C2-C5-C6 69°; C6-C7-O8-H28 180°; C10-C11-C12-O13 65°; C11-C12-O14-H34 176°; C2 on C5 equatorial; O8 on C7 axial; C12 on C11 equatorial, 0.11
3: C1-C2-C5-C6 -53°; C6-C7-O8-H28 73°; C10-C11-C12-O13 92°; C11-C12-O14-H34 176°; hydrogen bond O8-H···O13 1.97 Å, 0.44
4: C1-C2-C5-C6 -168°; C6-C7-O8-H28 -48°; C10-C11-C12-O13 162°; C11-C12-O14-H34 -177°, 2.68
5: C1-C2-C5-C6 174°; C6-C7-O8-H28 64°; C10-C11-C12-O13 82°; C11-C12-O14-H34 176°, 3.20

## CC(C)(C)[C@@H]1C[C@H](O)CC[C@H]1C(=O)O

1: C1-C2-C5-C6 -51°; C6-C7-O8-H28 58°; C10-C11-C12-O13 68°; C11-C12-O14-H34 176°; C2 on C5 equatorial; O8 on C7 equatorial; C12 on C11 equatorial, 0.00
2: C1-C2-C5-C6 -51°; C6-C7-O8-H28 -179°; C10-C11-C12-O13 67°; C11-C12-O14-H34 176°; C2 on C5 equatorial; O8 on C7 equatorial; C12 on C11 equatorial, 0.00
3: C1-C2-C5-C6 -164°; C6-C7-O8-H28 57°; C10-C11-C12-O13 -114°; C11-C12-O14-H34 -178°; C2 on C5 equatorial; O8 on C7 equatorial; C12 on C11 equatorial, 0.19
4: C1-C2-C5-C6 -164°; C6-C7-O8-H28 -62°; C10-C11-C12-O13 -115°; C11-C12-O14-H34 -178°; C2 on C5 equatorial; O8 on C7 equatorial; C12 on C11 equatorial, 0.44
5: C1-C2-C5-C6 174°; C6-C7-O8-H28 52°; C10-C11-C12-O13 90°; C11-C12-O14-H34 176°, 2.09